**Computed bond strengths (gas phase, 298.15 K, ±2 kJ/mol)**

N#CCNS(=O)(=O)CC(F)(F)F:

bond: radicals formed | bond dissociation enthalpy (kJ/mol)
C-C: [C]#N + [CH2]NS(=O)(=O)CC(F)(F)F | 466
C-N: [CH2]C#N + [NH]S(=O)(=O)CC(F)(F)F | 332
N-S: N#CC[NH] + O=[S](=O)CC(F)(F)F | 318
C-S: N#CCN[S](=O)=O + [CH2]C(F)(F)F | 301
C-C: [CH2]S(=O)(=O)NCC#N + F[C](F)F | 403
C-F: N#CCNS(=O)(=O)C[C](F)F + [F] (fluorine atom) | 522
C-H: N#C[CH]NS(=O)(=O)CC(F)(F)F + [H] (hydrogen atom) | 373
N-H: N#CC[N]S(=O)(=O)CC(F)(F)F + [H] (hydrogen atom) | 438
C-H: N#CCNS(=O)(=O)[CH]C(F)(F)F + [H] (hydrogen atom) | 436

N#CCNS(=O)(=O)CCO:

C-C: [C]#N + [CH2]NS(=O)(=O)CCO | 467
C-N: [CH2]C#N + [NH]S(=O)(=O)CCO | 323
N-S: N#CC[NH] + O=[S](=O)CCO | 310
C-S: N#CCN[S](=O)=O + [CH2]CO | 324
C-C: [CH2]S(=O)(=O)NCC#N + [CH2]O | 377
C-O: [CH2]CS(=O)(=O)NCC#N + [OH] (hydroxyl radical) | 392
C-H: N#C[CH]NS(=O)(=O)CCO + [H] (hydrogen atom) | 361
N-H: N#CC[N]S(=O)(=O)CCO + [H] (hydrogen atom) | 438
C-H: N#CCNS(=O)(=O)[CH]CO + [H] (hydrogen atom) | 436
C-H: N#CCNS(=O)(=O)C[CH]O + [H] (hydrogen atom) | 393
O-H: N#CCNS(=O)(=O)CC[O] + [H] (hydrogen atom) | 442

N#CCNS(=O)(=O)CCc1ccccc1:

C-C: [C]#N + [CH2]NS(=O)(=O)CCc1ccccc1 | 473
C-N: [CH2]C#N + [NH]S(=O)(=O)CCc1ccccc1 | 338
N-S: N#CC[NH] + O=[S](=O)CCc1ccccc1 | 323
C-S: N#CCN[S](=O)=O + [CH2]Cc1ccccc1 | 336
C-C: [CH2]S(=O)(=O)NCC#N + [CH2]c1ccccc1 (benzyl radical) | 351
C-C: [CH2]CS(=O)(=O)NCC#N + [c]1ccccc1 (phenyl radical) | 440
C-H: N#C[CH]NS(=O)(=O)CCc1ccccc1 + [H] (hydrogen atom) | 363
N-H: N#CC[N]S(=O)(=O)CCc1ccccc1 + [H] (hydrogen atom) | 439
C-H: N#CCNS(=O)(=O)[CH]Cc1ccccc1 + [H] (hydrogen atom) | 419
C-H: N#CCNS(=O)(=O)C[CH]c1ccccc1 + [H] (hydrogen atom) | 382
C-H: N#CCNS(=O)(=O)CCc1[c]cccc1 + [H] (hydrogen atom) | 474
C-H: N#CCNS(=O)(=O)CCc1c[c]ccc1 + [H] (hydrogen atom) | 472
C-H: N#CCNS(=O)(=O)CCc1cc[c]cc1 + [H] (hydrogen atom) | 473

N#CCNS(=O)(=O)CN:

C-C: [C]#N + [CH2]NS(=O)(=O)CN | 468
C-N: [CH2]C#N + [NH]S(=O)(=O)CN | 324
N-S: N#CC[NH] + NC[S](=O)=O | 302
C-S: N#CCN[S](=O)=O + [CH2]N | 295
C-N: [CH2]S(=O)(=O)NCC#N + [NH2] (amino radical) | 376
C-H: N#C[CH]NS(=O)(=O)CN + [H] (hydrogen atom) | 373
N-H: N#CC[N]S(=O)(=O)CN + [H] (hydrogen atom) | 427
C-H: N#CCNS(=O)(=O)[CH]N + [H] (hydrogen atom) | 390
N-H: N#CCNS(=O)(=O)C[NH] + [H] (hydrogen atom) | 435

N#CCNS(=O)(=O)CO:

C-C: [C]#N + [CH2]NS(=O)(=O)CO | 466
C-N: [CH2]C#N + [NH]S(=O)(=O)CO | 331
N-S: N#CC[NH] + O=[S](=O)CO | 309
C-S: N#CCN[S](=O)=O + [CH2]O | 303
C-O: [CH2]S(=O)(=O)NCC#N + [OH] (hydroxyl radical) | 402
C-H: N#C[CH]NS(=O)(=O)CO + [H] (hydrogen atom) | 365
N-H: N#CC[N]S(=O)(=O)CO + [H] (hydrogen atom) | 436
C-H: N#CCNS(=O)(=O)[CH]O + [H] (hydrogen atom) | 394
O-H: N#CCNS(=O)(=O)C[O] + [H] (hydrogen atom) | 456

N#CCNS(=O)(=O)CS:

C-C: [C]#N + [CH2]NS(=O)(=O)CS | 468
C-N: [CH2]C#N + [NH]S(=O)(=O)CS | 334
N-S: N#CC[NH] + O=[S](=O)CS | 318
C-S: N#CCN[S](=O)=O + [CH2]S | 292
C-S: [CH2]S(=O)(=O)NCC#N + [SH] (sulfanyl radical) | 322
C-H: N#C[CH]NS(=O)(=O)CS + [H] (hydrogen atom) | 372
N-H: N#CC[N]S(=O)(=O)CS + [H] (hydrogen atom) | 438
C-H: N#CCNS(=O)(=O)[CH]S + [H] (hydrogen atom) | 390
S-H: N#CCNS(=O)(=O)C[S] + [H] (hydrogen atom) | 371

N#CCNS(=O)(=O)Cc1ccccc1:

C-C: [C]#N + [CH2]NS(=O)(=O)Cc1ccccc1 | 476
C-N: [CH2]C#N + [NH]S(=O)(=O)Cc1ccccc1 | 332
N-S: N#CC[NH] + O=[S](=O)Cc1ccccc1 | 317
C-S: N#CCN[S](=O)=O + [CH2]c1ccccc1 (benzyl radical) | 276
C-C: [CH2]S(=O)(=O)NCC#N + [c]1ccccc1 (phenyl radical) | 448
C-H: N#C[CH]NS(=O)(=O)Cc1ccccc1 + [H] (hydrogen atom) | 365
N-H: N#CC[N]S(=O)(=O)Cc1ccccc1 + [H] (hydrogen atom) | 434
C-H: N#CCNS(=O)(=O)[CH]c1ccccc1 + [H] (hydrogen atom) | 386
C-H: N#CCNS(=O)(=O)Cc1[c]cccc1 + [H] (hydrogen atom) | 476
C-H: N#CCNS(=O)(=O)Cc1c[c]ccc1 + [H] (hydrogen atom) | 473
C-H: N#CCNS(=O)(=O)Cc1cc[c]cc1 + [H] (hydrogen atom) | 473

N#CCS(=O)(=O)NCC(=O)O:

C-C: [C]#N + [CH2]S(=O)(=O)NCC(=O)O | 492
C-S: [CH2]C#N + O=C(O)CN[S](=O)=O | 263
N-S: N#CC[S](=O)=O + [NH]CC(=O)O | 323
C-N: N#CCS([NH])(=O)=O + [CH2]C(=O)O | 363
C-C: [CH2]NS(=O)(=O)CC#N + O=[C]O | 366
C-O: N#CCS(=O)(=O)NC[C]=O + [OH] (hydroxyl radical) | 463
C-H: N#C[CH]S(=O)(=O)NCC(=O)O + [H] (hydrogen atom) | 404
N-H: N#CCS(=O)(=O)[N]CC(=O)O + [H] (hydrogen atom) | 444
C-H: N#CCS(=O)(=O)N[CH]C(=O)O + [H] (hydrogen atom) | 365
O-H: N#CCS(=O)(=O)NCC([O])=O + [H] (hydrogen atom) | 471